Calculated heats of reaction (isolated molecules, 298.15 K, machine-learned potential, ±0.03 eV):

| reaction | type | reaction enthalpy (eV) | Gibbs energy of reaction (eV) |
| --- | --- | --- | --- |
| N#CCOCC(N)=O + ClCl → N#CCOC(Cl)C(N)=O + Cl | chlorination of a saturated carbon | -1.249 | -1.213 |
| N#CCOCC(N)=O + O → NC(=O)COCC(N)=O | addition of water to the C≡N bond | -0.936 | -0.440 |
| N#CCOCC(N)=O + ClCl → N#CC(Cl)OCC(N)=O + Cl | chlorination of a saturated carbon | -1.149 | -1.118 |
| N#CCOCC(N)=O + O → N + N#CCOCC(=O)O | hydrolysis of the C(=O)-N bond | 0.108 | 0.131 |
| C=CC(N)SC#N + Br → N#CSC(N)CCBr | addition of hydrogen bromide to the C=C bond | -0.799 | -0.317 |
| C=CC(N)SC#N + O → CC(O)C(N)SC#N | addition of water to the C=C bond | -0.616 | -0.110 |
| C=CC(N)SC#N + C=CC=C → N#CSC(N)C1CC=CCC1 | Diels-Alder reaction with 1,3-butadiene | -1.754 | -1.103 |
| C=CC(N)SC#N + BrBr → N#CSC(N)C(Br)CBr | addition of bromine to the C=C bond | -1.205 | -0.698 |
| C=CC(S)OC=CO + Br → C=CC(S)OC(Br)CO | addition of hydrogen bromide to the C=C bond | -0.614 | -0.159 |
| C=CC(S)OC=CO + C → C=C + CC(S)OC=CO | exchange of groups with methane | 0.193 | 0.146 |
| C=CC(S)OC=CO + Cl → C=CC(S)OC(Cl)CO | addition of hydrogen chloride to the C=C bond | -0.557 | -0.069 |
| C=CC(S)OC=CO + O → C=CC(S)OCC(O)O | addition of water to the C=C bond | -0.612 | -0.097 |
| CN(C)c1csc(CO)n1 + C → CO + Cc1nc(N(C)C)cs1 | exchange of groups with methane | 0.208 | 0.102 |
| CN(C)c1csc(CO)n1 + ClCl → CN(C)c1csc(C(O)Cl)n1 + Cl | chlorination of a saturated carbon | -1.397 | -1.355 |
| CN(C)c1csc(CO)n1 → CN(C)c1csc(C=O)n1 + [H][H] | loss of hydrogen from the alcohol | 0.704 | 0.337 |
| CN(C)c1csc(CO)n1 + ClCl → CN(CCl)c1csc(CO)n1 + Cl | chlorination of a saturated carbon | -1.440 | -1.408 |
| COC1CC([N+](=O)[O-])OC1=O + ClCl → COC1(Cl)CC([N+](=O)[O-])OC1=O + Cl | chlorination of a saturated carbon | -1.250 | -1.211 |
| COC1CC([N+](=O)[O-])OC1=O + ClCl → COC1CC(Cl)([N+](=O)[O-])OC1=O + Cl | chlorination of a saturated carbon | -1.036 | -1.000 |
| COC1CC([N+](=O)[O-])OC1=O + 3 [H][H] → COC1CC(N)OC1=O + 2 O | reduction of the nitro group with hydrogen | -4.891 | -4.732 |